Ladder of single atoms of Mg and O, Mg9O8, computed:

Start (Å):
O -0.05 -0.07 -0.01
Mg 0.02 1.97 -0.02
Mg -0.13 4.05 -0.05
O -0.04 6.05 0.02
O -0.02 8.10 -0.03
Mg -0.03 10.02 0.12
O 0.03 12.14 0.13
O 4.31 0.02 -0.02
O 4.26 2.05 0.02
Mg 4.21 4.12 0.02
O 4.30 6.13 0.12
Mg 4.31 8.18 -0.09
Mg 4.18 10.15 -0.13
Mg 4.23 12.12 0.08
Mg 2.22 2.26 0.02
O 2.09 6.46 0.07
Mg 2.21 10.26 0.03

Relaxed: Mg9O8
Energy released: 732 kcal/mol, ±2%

Snake of single atoms of C, C12:

Start (Å):
C (0.00, 0.05, -0.01); C (0.73, 1.31, -0.03); C (2.16, 2.07, -0.01); C (3.16, 1.19, -0.07); C (3.97, -0.23, -0.07); C (4.91, -1.59, -0.03); C (6.19, -2.04, -0.15); C (7.27, -0.89, 0.05); C (8.05, 0.54, 0.02); C (8.93, 1.66, -0.05); C (10.23, 1.91, 0.06); C (11.28, 0.73, -0.01)

Relaxed: C12
Energy released: 17.1 eV, ±2%